Isomers of C16H16N4, computed (gas phase, 298.15 K, ±0.013 eV)

isomer,enthalpy above the lowest of these (eV)
CNc1ccc(/C=N/c2cccc(CN)c2)cc1C#N,0.000
CNc1ccc(/C=N\c2cccc(CN)c2)cc1C#N,0.180